**Conformers (computed, isolated molecules, atoms numbered as in the SMILES, hydrogens last, ±0.4 kJ/mol)**

O=C(CCF)O/N=C/CCO

| conformer | shape | ΔE (kJ/mol) |
| --- | --- | --- |
| 1 | O1-C2-C3-C4 4°; C2-C3-C4-F5 -180°; O1-C2-O6-N7 -2°; C2-O6-N7-C8 173°; N7-C8-C9-C10 -4°; hydrogen bond O11-H···N7 2.20 Å | 0.00 |
| 2 | O1-C2-C3-C4 -142°; C2-C3-C4-F5 60°; O1-C2-O6-N7 -6°; C2-O6-N7-C8 153°; N7-C8-C9-C10 0°; hydrogen bond O11-H···N7 2.22 Å | 3.71 |
| 3 | O1-C2-C3-C4 108°; C2-C3-C4-F5 -180°; O1-C2-O6-N7 -5°; C2-O6-N7-C8 165°; N7-C8-C9-C10 -4°; hydrogen bond O11-H···N7 2.20 Å | 4.56 |
| 4 | O1-C2-C3-C4 12°; C2-C3-C4-F5 73°; O1-C2-O6-N7 177°; C2-O6-N7-C8 178°; N7-C8-C9-C10 6°; hydrogen bond O11-H···N7 2.19 Å | 7.67 |
| 5 | O1-C2-C3-C4 1°; C2-C3-C4-F5 180°; O1-C2-O6-N7 179°; C2-O6-N7-C8 178°; N7-C8-C9-C10 118° | 8.38 |

O=C(CCF)O/N=C\CCO

| conformer | shape | ΔE (kJ/mol) |
| --- | --- | --- |
| 1 | O1-C2-C3-C4 0°; C2-C3-C4-F5 -179°; O1-C2-O6-N7 -180°; C2-O6-N7-C8 -180°; N7-C8-C9-C10 174° | 0.00 |
| 2 | O1-C2-C3-C4 2°; C2-C3-C4-F5 180°; O1-C2-O6-N7 178°; C2-O6-N7-C8 180°; N7-C8-C9-C10 92° | 0.70 |
| 3 | O1-C2-C3-C4 12°; C2-C3-C4-F5 74°; O1-C2-O6-N7 175°; C2-O6-N7-C8 177°; N7-C8-C9-C10 83° | 2.62 |
| 4 | O1-C2-C3-C4 -3°; C2-C3-C4-F5 -180°; O1-C2-O6-N7 2°; C2-O6-N7-C8 -177°; N7-C8-C9-C10 171° | 4.02 |

O=C(CCF)O/N=C\F

| conformer | shape | ΔE (kJ/mol) |
| --- | --- | --- |
| 1 | O1-C2-C3-C4 33°; C2-C3-C4-F5 71°; O1-C2-O6-N7 2°; C2-O6-N7-C8 -177° | 0.00 |
| 2 | O1-C2-C3-C4 -1°; C2-C3-C4-F5 180°; O1-C2-O6-N7 0°; C2-O6-N7-C8 180° | 0.07 |
| 3 | O1-C2-C3-C4 0°; C2-C3-C4-F5 180°; O1-C2-O6-N7 180°; C2-O6-N7-C8 -180° | 2.86 |
| 4 | O1-C2-C3-C4 -133°; C2-C3-C4-F5 60°; O1-C2-O6-N7 0°; C2-O6-N7-C8 178° | 3.29 |

O=C(CCF)O/N=C\OC(F)(F)F

| conformer | shape | ΔE (kJ/mol) |
| --- | --- | --- |
| 1 | O1-C2-C3-C4 -37°; C2-C3-C4-F5 -70°; O1-C2-O6-N7 -3°; C2-O6-N7-C8 172°; N7-C8-O9-C10 -177° | 0.00 |
| 2 | O1-C2-C3-C4 -1°; C2-C3-C4-F5 180°; O1-C2-O6-N7 0°; C2-O6-N7-C8 -180°; N7-C8-O9-C10 180° | 0.02 |
| 3 | O1-C2-C3-C4 0°; C2-C3-C4-F5 180°; O1-C2-O6-N7 -180°; C2-O6-N7-C8 180°; N7-C8-O9-C10 -180° | 2.36 |
| 4 | O1-C2-C3-C4 -136°; C2-C3-C4-F5 60°; O1-C2-O6-N7 0°; C2-O6-N7-C8 176°; N7-C8-O9-C10 -180° | 2.98 |

O=C(CCF)O/N=C/S

| conformer | shape | ΔE (kJ/mol) |
| --- | --- | --- |
| 1 | O1-C2-C3-C4 1°; C2-C3-C4-F5 180°; O1-C2-O6-N7 0°; C2-O6-N7-C8 180°; N7-C8-S9-H15 0° | 0.00 |
| 2 | O1-C2-C3-C4 -40°; C2-C3-C4-F5 -70°; O1-C2-O6-N7 -6°; C2-O6-N7-C8 163°; N7-C8-S9-H15 0° | 0.15 |
| 3 | O1-C2-C3-C4 0°; C2-C3-C4-F5 -180°; O1-C2-O6-N7 180°; C2-O6-N7-C8 179°; N7-C8-S9-H15 0° | 0.50 |
| 4 | O1-C2-C3-C4 -11°; C2-C3-C4-F5 -74°; O1-C2-O6-N7 -176°; C2-O6-N7-C8 -178°; N7-C8-S9-H15 0° | 3.76 |
| 5 | O1-C2-C3-C4 0°; C2-C3-C4-F5 180°; O1-C2-O6-N7 -180°; C2-O6-N7-C8 -180°; N7-C8-S9-H15 -178° | 4.50 |

O=C(CCF)O/N=C/[N+](=O)[O-]

| conformer | shape | ΔE (kJ/mol) |
| --- | --- | --- |
| 1 | O1-C2-C3-C4 0°; C2-C3-C4-F5 180°; O1-C2-O6-N7 180°; C2-O6-N7-C8 -180°; N7-C8-N9-O10 -179° | 0.00 |
| 2 | O1-C2-C3-C4 -34°; C2-C3-C4-F5 -69°; O1-C2-O6-N7 -5°; C2-O6-N7-C8 175°; N7-C8-N9-O10 0° | 0.95 |
| 3 | O1-C2-C3-C4 1°; C2-C3-C4-F5 180°; O1-C2-O6-N7 0°; C2-O6-N7-C8 180°; N7-C8-N9-O10 -179° | 1.41 |
| 4 | O1-C2-C3-C4 -108°; C2-C3-C4-F5 55°; O1-C2-O6-N7 -176°; C2-O6-N7-C8 179°; N7-C8-N9-O10 -4° | 4.18 |